Electron affinities of radicals (calculated, isolated molecules, 298.15 K, ±0.6 kcal/mol):

{"radical": "[O]CCSC(=O)CCc1ccccc1", "anion": "O=C(CCc1ccccc1)SCC[O-]", "electron_affinity_kcal_per_mol": 51.3}
{"radical": "O=C([CH]Cc1ccccc1)SCCO", "anion": "O=C([CH-]Cc1ccccc1)SCCO", "electron_affinity_kcal_per_mol": 59.5}